Computed enthalpies of isomers (gas phase, 298.15 K)

**C7H8N2O3 (±0.2 kcal/mol)**

| isomer | ΔH relative to the lowest isomer listed (kcal/mol) |
| --- | --- |
| N#CCCC(=O)O/N=C\[C@H]1CO1 | 0.7 |
| N#CCCC(=O)O/N=C/[C@H]1CO1 | 0.0 |

**C10H14N2S (±0.6 kcal/mol)**

| isomer | ΔH relative to the lowest isomer listed (kcal/mol) |
| --- | --- |
| CS/C=C/N(C)Cc1ccncc1 | 35.6 |
| SN1CCN(c2ccccc2)CC1 | 29.0 |
| C/N=C(\Cc1ccc(N)cc1)SC | 16.2 |
| CC(C)NC(=S)Nc1ccccc1 | 0.0 |
| C=C[C@H](CN)N/C=C\c1cccs1 | 41.3 |
| CCNC(=S)Nc1ccc(C)cc1 | 0.5 |

**C9H11F3O (±0.2 kcal/mol)**

| isomer | ΔH relative to the lowest isomer listed (kcal/mol) |
| --- | --- |
| FC(F)(F)[C@H]1CCC=C[C@H]1[C@H]1CO1 | 0.7 |
| FC(F)(F)[C@H]1CCC=C[C@H]1[C@@H]1CO1 | 1.4 |
| FC(F)(F)[C@H]1CCC=C[C@@H]1[C@@H]1CO1 | 0.0 |
| FC(F)(F)[C@H]1CCC=C[C@@H]1[C@H]1CO1 | 1.0 |

**C13H20N2O3S (±0.3 kcal/mol)**

| isomer | ΔH relative to the lowest isomer listed (kcal/mol) |
| --- | --- |
| CO[C@H](CCN)[C@@H]1CCC[C@H]1C(=O)Oc1ccsn1 | 1.4 |
| CO[C@H](CCN)[C@@H]1CCC[C@@H]1C(=O)Oc1ccsn1 | 1.7 |
| CO[C@H](CCN)[C@H]1CCC[C@@H]1C(=O)Oc1ccsn1 | 0.0 |
| CO[C@H](CCN)[C@H]1CCC[C@H]1C(=O)Oc1ccsn1 | 2.0 |

**C14H27ClO3S (±0.3 kcal/mol)**

| isomer | ΔH relative to the lowest isomer listed (kcal/mol) |
| --- | --- |
| CC(C)(C)[C@H]1CCC[C@@H](CS(C)(=O)=O)[C@]1(C)OCCl | 1.7 |
| CC(C)(C)[C@H]1CCC[C@H](CS(C)(=O)=O)[C@@]1(C)OCCl | 4.3 |
| CC(C)(C)[C@H]1CCC[C@H](CS(C)(=O)=O)[C@]1(C)OCCl | 0.0 |
| CC(C)(C)[C@H]1CCC[C@@H](CS(C)(=O)=O)[C@@]1(C)OCCl | 5.9 |

**C12H13NO (±0.2 kcal/mol)**

| isomer | ΔH relative to the lowest isomer listed (kcal/mol) |
| --- | --- |
| CC#C/C=C/[C@H](O)c1ccc(N)cc1 | 0.0 |
| CC#C/C=C\[C@H](O)c1ccc(N)cc1 | 0.0 |

**C10H14O2 (±0.2 kcal/mol)**

| isomer | ΔH relative to the lowest isomer listed (kcal/mol) |
| --- | --- |
| C#C[C@@H]1CC[C@@H](OC(C)=O)CC1 | 0.0 |
| C#C[C@@H]1CC[C@H](OC(C)=O)CC1 | 0.1 |

**C6H11NO2 (±0.19 kcal/mol)**

| isomer | ΔH relative to the lowest isomer listed (kcal/mol) |
| --- | --- |
| CC/N=C/CC(=O)OC | 0.0 |
| CC/N=C\CC(=O)OC | 3.5 |